**Torsional energies of C[SiH2][N+](=O)[O-] (computed, isolated molecules, the rest relaxed at each angle, atoms numbered as in the SMILES, hydrogens last, ±0.4 kJ/mol)**

C1-Si2-N3-O4 angle (degrees): torsional energy (kJ/mol)
0: 0
30: 1
60: 1
90: 2
120: 1
150: 1
180: 0
210: 1
240: 1
270: 2
300: 1
330: 1